# Computed bonds broken and formed (isolated molecules, 298.15 K, bond dissociation enthalpies in kcal/mol, ±0.6 kcal/mol)

C#Cc1cccc2cc(CN)[nH]c12 + chlorine, ClCl -> C#Cc1c(Cl)ccc2cc(CN)[nH]c12 + hydrogen chloride, Cl; broken C-H in C#Cc1cccc2cc(CN)[nH]c12 114.2, Cl-Cl in chlorine, ClCl 57.8; formed C-Cl in C#Cc1c(Cl)ccc2cc(CN)[nH]c12 97.6, H-Cl in hydrogen chloride, Cl 103.0; ΔH 172.0 - 200.6 = -28.6 kcal/mol